Relaxed molecules: calculated positions (Å); atoms in the order of the SMILES, hydrogens last

CC#CC[C@H](CN)C(C)C

atom x y z
C1 -2.238 -2.705 1.852
C2 -1.881 -1.663 0.893
C3 -1.593 -0.801 0.099
C4 -1.201 0.234 -0.860
C5 0.307 0.525 -0.845
C6 1.107 -0.716 -1.266
N7 0.727 -1.357 -2.519
C8 0.785 1.058 0.516
C9 2.260 1.452 0.481
C10 -0.043 2.250 0.989
H11 -3.313 -2.877 1.851
H12 -1.745 -3.642 1.604
H13 -1.941 -2.421 2.860
H14 -1.759 1.148 -0.657
H15 -1.496 -0.080 -1.863
H16 0.480 1.311 -1.591
H17 1.030 -1.464 -0.474
H18 2.159 -0.450 -1.348
H19 0.730 -0.690 -3.279
H20 -0.206 -1.740 -2.460
H21 0.659 0.249 1.243
H22 2.440 2.191 -0.303
H23 2.552 1.901 1.431
H24 2.917 0.604 0.303
H25 -0.032 3.046 0.241
H26 -1.080 1.980 1.186
H27 0.371 2.656 1.911

C[Si](C)(C)CC(=O)OCN

atom x y z
C1 -1.025 -0.256 2.278
Si2 -1.083 -0.766 0.489
C3 0.435 -1.758 0.051
C4 -2.631 -1.739 0.121
C5 -1.116 0.800 -0.580
C6 0.203 1.490 -0.545
O7 0.587 2.207 0.353
O8 0.965 1.178 -1.609
C9 2.298 1.769 -1.596
N10 3.199 1.208 -0.656
H11 -0.172 0.398 2.462
H12 -0.938 -1.125 2.932
H13 -1.926 0.288 2.562
H14 1.343 -1.213 0.310
H15 0.449 -2.705 0.594
H16 0.472 -1.979 -1.017
H17 -2.663 -2.052 -0.923
H18 -3.524 -1.146 0.321
H19 -2.683 -2.635 0.741
H20 -1.869 1.471 -0.168
H21 -1.379 0.537 -1.604
H22 2.185 2.831 -1.403
H23 2.652 1.599 -2.606
H24 2.891 1.382 0.290
H25 3.328 0.217 -0.797